# Computed conformers of CCC(C)(C)CC(C)C (isolated molecules, atoms numbered as in the SMILES, hydrogens last, ±0.1 kcal/mol)

conformer: shape | ΔE (kcal/mol)
1: C1-C2-C3-C4 -177°; C2-C3-C6-C7 -61°; C3-C6-C7-C8 -94° | 0.00
2: C1-C2-C3-C4 -58°; C2-C3-C6-C7 -57°; C3-C6-C7-C8 98° | 0.41
3: C1-C2-C3-C4 179°; C2-C3-C6-C7 159°; C3-C6-C7-C8 64° | 0.54
4: C1-C2-C3-C4 -54°; C2-C3-C6-C7 -159°; C3-C6-C7-C8 174° | 0.86
5: C1-C2-C3-C4 60°; C2-C3-C6-C7 -82°; C3-C6-C7-C8 -174° | 1.12